Conformers (computed, gas phase, atoms numbered as in the SMILES, hydrogens last, ±0.4 kJ/mol):

O=CC[C@H](Cl)Cc1ccc(F)cc1

conformer: shape | energy above the lowest (kJ/mol)
1: O1-C2-C3-C4 3°; C2-C3-C4-Cl5 -172°; C3-C4-C6-C7 46°; C4-C6-C7-C8 -99° | 0.00
2: O1-C2-C3-C4 4°; C2-C3-C4-Cl5 -166°; C3-C4-C6-C7 -170°; C4-C6-C7-C8 80° | 0.86
3: O1-C2-C3-C4 -16°; C2-C3-C4-Cl5 -73°; C3-C4-C6-C7 -64°; C4-C6-C7-C8 -69° | 3.23
4: O1-C2-C3-C4 17°; C2-C3-C4-Cl5 66°; C3-C4-C6-C7 -55°; C4-C6-C7-C8 -75° | 5.51
5: O1-C2-C3-C4 -17°; C2-C3-C4-Cl5 -72°; C3-C4-C6-C7 52°; C4-C6-C7-C8 84° | 6.17

O=CC[C@H](F)C[C@H]1CO1

1: O1-C2-C3-C4 7°; C2-C3-C4-F5 -172°; C3-C4-C6-C7 54°; C4-C6-C7-C8 -148° | 0.00
2: O1-C2-C3-C4 -17°; C2-C3-C4-F5 -73°; C3-C4-C6-C7 53°; C4-C6-C7-C8 -150° | 5.56
3: O1-C2-C3-C4 2°; C2-C3-C4-F5 -166°; C3-C4-C6-C7 -175°; C4-C6-C7-C8 93° | 6.36
4: O1-C2-C3-C4 -114°; C2-C3-C4-F5 -61°; C3-C4-C6-C7 57°; C4-C6-C7-C8 -150° | 8.46
5: O1-C2-C3-C4 107°; C2-C3-C4-F5 67°; C3-C4-C6-C7 -58°; C4-C6-C7-C8 -133° | 8.88

O=CC[C@H](F)CO

1: O1-C2-C3-C4 1°; C2-C3-C4-F5 -167°; C3-C4-C6-O7 56°; C4-C6-O7-H14 64° | 0.00
2: O1-C2-C3-C4 -2°; C2-C3-C4-F5 -166°; C3-C4-C6-O7 179°; C4-C6-O7-H14 -56° | 3.97
3: O1-C2-C3-C4 -14°; C2-C3-C4-F5 -72°; C3-C4-C6-O7 55°; C4-C6-O7-H14 63° | 4.54
4: O1-C2-C3-C4 77°; C2-C3-C4-F5 70°; C3-C4-C6-O7 -49°; C4-C6-O7-H14 80°; hydrogen bond O7-H···O1 2.12 Å | 5.29
5: O1-C2-C3-C4 -16°; C2-C3-C4-F5 -73°; C3-C4-C6-O7 178°; C4-C6-O7-H14 -56° | 6.20

O=CC[C@H](F)COC(F)(F)F

1: O1-C2-C3-C4 2°; C2-C3-C4-F5 -172°; C3-C4-C6-O7 47°; C4-C6-O7-C8 175°; C6-O7-C8-F9 179° | 0.00
2: O1-C2-C3-C4 -2°; C2-C3-C4-F5 -166°; C3-C4-C6-O7 -173°; C4-C6-O7-C8 -176°; C6-O7-C8-F9 -58° | 4.93
3: O1-C2-C3-C4 -15°; C2-C3-C4-F5 -73°; C3-C4-C6-O7 49°; C4-C6-O7-C8 177°; C6-O7-C8-F9 179° | 5.00
4: O1-C2-C3-C4 -13°; C2-C3-C4-F5 -73°; C3-C4-C6-O7 -65°; C4-C6-O7-C8 -179°; C6-O7-C8-F9 60° | 6.33
5: O1-C2-C3-C4 3°; C2-C3-C4-F5 -172°; C3-C4-C6-O7 38°; C4-C6-O7-C8 83°; C6-O7-C8-F9 164° | 6.53

O=CC[C@H](F)Cc1ccc(C(F)(F)F)cc1

1: O1-C2-C3-C4 0°; C2-C3-C4-F5 -174°; C3-C4-C6-C7 47°; C4-C6-C7-C8 73°; C9-C10-C11-F12 148° | 0.00
2: O1-C2-C3-C4 0°; C2-C3-C4-F5 -166°; C3-C4-C6-C7 -175°; C4-C6-C7-C8 94°; C9-C10-C11-F12 -145° | 2.81
3: O1-C2-C3-C4 100°; C2-C3-C4-F5 59°; C3-C4-C6-C7 -68°; C4-C6-C7-C8 -83°; C9-C10-C11-F12 -149° | 4.46
4: O1-C2-C3-C4 -16°; C2-C3-C4-F5 -72°; C3-C4-C6-C7 52°; C4-C6-C7-C8 -105°; C9-C10-C11-F12 -93° | 6.49
5: O1-C2-C3-C4 -16°; C2-C3-C4-F5 -72°; C3-C4-C6-C7 50°; C4-C6-C7-C8 -107°; C9-C10-C11-F12 -154° | 6.53